## Isomers of C14H14N2O3 (calculated, gas phase, 298.15 K, ±0.3 kcal/mol)

isomer: enthalpy above the lowest of these (kcal/mol)
- COC(=O)CCc1cccc2ncc(/C=N/O)cc12: 0.0
- COC(=O)CCc1cccc2ncc(/C=N\O)cc12: 1.7